## Geometry and vibrations (computed, isolated molecules, Å, at the energy minimum)

### C[Si](C)(C)c1cc2ccccc2c(/N=C\c2nncc(F)n2)n1, C16H16FN5Si

39
C[Si](C)(C)c1cc2ccccc2c(/N=C\c2nncc(F)n2)n1 C16H16FN5Si
C 3.590 2.064 -0.750
N 0.093 -0.241 0.959
C -1.988 -2.861 -1.620
C -0.406 -4.600 -1.057
H 3.486 -1.510 2.164
C 2.684 -1.231 1.488
N 3.748 0.867 1.190
N 4.046 1.965 0.483
H 1.135 -4.084 0.337
H -1.897 3.249 2.717
H -0.906 1.817 3.021
C -2.916 2.507 -0.382
C 2.836 1.020 -1.300
C -1.541 -4.150 -1.766
C -1.719 -0.619 -0.568
H 3.831 2.956 -1.308
H -2.742 2.365 -1.450
H -2.061 -4.830 -2.425
C 0.069 3.010 0.133
H 0.286 2.897 -0.931
H -2.642 1.648 2.753
H -2.587 -0.248 -1.099
H -3.797 1.927 -0.103
F 2.433 1.116 -2.555
C -1.024 0.202 0.285
N 1.612 -1.913 1.508
H 0.941 2.681 0.701
H -2.860 -2.514 -2.160
C 0.269 -3.750 -0.216
H -0.072 -5.621 -1.176
C 2.981 -0.054 0.627
C -1.752 2.201 2.450
N 2.518 -0.045 -0.641
Si -1.426 2.004 0.626
C -1.311 -1.964 -0.761
C -0.174 -2.419 -0.060
H -0.081 4.072 0.335
C 0.493 -1.472 0.773
H -3.149 3.560 -0.221

Harmonic vibrations (cm^-1): 25, 32, 34, 46, 62, 77, 106, 123, 146, 156, 171, 174, 182, 184, 192, 200, 207, 247, 252, 276, 300, 344, 381, 420, 444, 452, 478, 496, 508, 531, 562, 577, 604, 627, 639, 657, 682, 698, 704, 710, 725, 750, 764, 768, 773, 783, 816, 846, 855, 864, 867, 876, 880, 903, 915, 937, 946, 982, 1005, 1011, 1037, 1045, 1065, 1100, 1125, 1170, 1180, 1188, 1226, 1278, 1286, 1292, 1296, 1327, 1334, 1357, 1374, 1388, 1421, 1434, 1448, 1456, 1462, 1463, 1468, 1469, 1471, 1480, 1526, 1584, 1600, 1616, 1620, 1668, 1701, 3020, 3026, 3028, 3104, 3108, 3109, 3110, 3112, 3119, 3152, 3172, 3179, 3190, 3202, 3213, 3218
Zero-point energy: 7.996 eV
Entropy at 298.15 K (vibrations below 60 cm^-1 counted as 60): 642.7 J/(mol K)
Rotational constants (GHz): 0.289, 0.224, 0.162

### C[Si](C)(C)c1cc2ncnnc2cc1[C@@](N)(O)S(N)(=O)=O, C11H17N5O3SSi

38
C[Si](C)(C)c1cc2ncnnc2cc1[C@@](N)(O)S(N)(=O)=O C11H17N5O3SSi
H -3.462 -2.019 0.049
H 2.113 2.220 0.925
C -0.470 1.862 0.764
C -2.646 -1.414 0.450
C -2.242 0.002 -2.301
H -0.783 3.861 0.942
H -2.110 -3.119 -2.036
C 4.856 -1.143 -0.699
H -3.132 -0.508 -2.675
H 1.143 -2.102 -1.274
N -0.821 0.138 2.923
N 3.658 -1.609 -0.949
N 5.181 0.050 -0.116
H 5.708 -1.748 -0.977
H -2.523 0.997 -1.970
H 0.013 -0.419 2.804
C 2.649 -0.787 -0.569
H -1.548 0.099 -3.138
H -1.643 -0.256 2.489
O -1.735 1.477 0.287
C 1.879 1.285 0.438
N 4.222 0.843 0.253
C 1.301 -1.151 -0.787
C 2.937 0.443 0.038
C 0.574 0.909 0.224
H -2.388 1.985 0.785
C 0.241 -0.342 -0.418
H -0.689 -3.419 -1.045
C -1.145 -2.706 -1.734
H -3.088 -0.535 0.913
H -0.037 3.403 -0.462
O 0.648 2.080 3.206
H -2.159 -2.024 1.215
N -0.113 3.224 0.530
O -1.813 2.392 2.900
H -0.524 -2.650 -2.629
Si -1.465 -1.030 -0.955
S -0.585 1.712 2.602

Harmonic vibrations (cm^-1): 40, 47, 50, 74, 84, 106, 135, 141, 160, 167, 179, 206, 219, 226, 233, 246, 248, 261, 275, 285, 308, 324, 325, 334, 342, 364, 417, 448, 464, 482, 491, 512, 536, 553, 561, 595, 601, 624, 640, 660, 686, 688, 692, 703, 724, 770, 782, 791, 815, 825, 830, 864, 866, 868, 901, 925, 941, 954, 972, 1023, 1032, 1085, 1095, 1138, 1154, 1184, 1207, 1241, 1261, 1280, 1283, 1288, 1297, 1320, 1354, 1404, 1417, 1432, 1453, 1458, 1467, 1471, 1473, 1480, 1492, 1494, 1547, 1596, 1602, 1640, 1656, 3023, 3025, 3031, 3093, 3100, 3103, 3115, 3136, 3158, 3207, 3217, 3219, 3508, 3535, 3606, 3652, 3745
Zero-point energy: 7.895 eV
Entropy at 298.15 K (vibrations below 60 cm^-1 counted as 60): 635.0 J/(mol K)
Rotational constants (GHz): 0.341, 0.239, 0.165

### C[Si](C)(C)c1cc2nncc(C#N)c2nn1, C10H11N5Si

27
C[Si](C)(C)c1cc2nncc(C#N)c2nn1 C10H11N5Si
C 4.383 -0.295 -1.808
C -2.620 -1.941 -0.295
H -3.519 -2.389 0.130
N 1.572 2.771 -1.132
H 4.557 2.344 -2.325
C 3.627 2.029 -1.878
C -1.384 -1.610 2.495
H -2.263 -2.054 2.964
H -0.936 -0.916 3.207
H -3.188 1.242 0.292
N 0.686 -1.125 -0.109
C 3.396 0.711 -1.559
N 5.216 -1.067 -2.032
C 2.147 0.408 -0.979
H -0.664 -2.405 2.299
C -2.939 0.720 1.218
H -1.923 -2.743 -0.539
Si -1.841 -0.754 0.908
C 1.270 1.482 -0.786
C 0.026 1.186 -0.205
H -2.900 -1.440 -1.223
N 1.842 -0.879 -0.639
H -3.877 0.399 1.674
C -0.239 -0.123 0.124
H -0.683 1.984 -0.033
N 2.726 3.028 -1.665
H -2.472 1.435 1.897

Harmonic vibrations (cm^-1): 27, 48, 78, 106, 125, 145, 153, 168, 176, 177, 190, 192, 203, 257, 283, 335, 376, 385, 433, 444, 507, 542, 573, 616, 624, 663, 683, 697, 707, 717, 720, 769, 778, 837, 863, 869, 870, 884, 934, 944, 955, 1006, 1068, 1111, 1159, 1262, 1276, 1290, 1291, 1298, 1304, 1322, 1390, 1456, 1462, 1462, 1468, 1471, 1479, 1486, 1562, 1607, 1614, 2287, 3028, 3031, 3032, 3111, 3112, 3115, 3116, 3122, 3123, 3196, 3221
Zero-point energy: 5.356 eV
Entropy at 298.15 K (vibrations below 60 cm^-1 counted as 60): 536.4 J/(mol K)
Rotational constants (GHz): 0.999, 0.271, 0.229